# Bonds broken and formed (computed, gas phase, 298.15 K, bond dissociation enthalpies in kcal/mol, machine-learned potential, ±0.5 kcal/mol)

C=Cc1ccncn1 + hydrogen fluoride, F → Fc1ccncn1 + ethylene, C=C
Broken: C-C in C=Cc1ccncn1 112.4, F-H in hydrogen fluoride, F 136.3
Formed: C-F in Fc1ccncn1 126.1, C-H in ethylene, C=C 110.5
ΔH = 248.7 - 236.6 = 12.1 kcal/mol